# Conformers (calculated, isolated molecules, atoms numbered as in the SMILES, hydrogens last, machine-learned potential, ±0.004 eV)

## C#CCNc1cccc(N)c1

| conformer | shape | energy above the lowest (eV) |
| --- | --- | --- |
| 1 | C2-C3-N4-C5 -62°; C3-N4-C5-C6 163°; C8-C9-N10-H19 -155° | 0.000 |
| 2 | C2-C3-N4-C5 -62°; C3-N4-C5-C6 -21°; C8-C9-N10-H19 -156° | 0.010 |
| 3 | C2-C3-N4-C5 170°; C3-N4-C5-C6 -162°; C8-C9-N10-H19 -26° | 0.013 |
| 4 | C2-C3-N4-C5 170°; C3-N4-C5-C6 19°; C8-C9-N10-H19 27° | 0.014 |
| 5 | C2-C3-N4-C5 84°; C3-N4-C5-C6 160°; C8-C9-N10-H19 155° | 0.037 |

## C#CCNc1cccc(OC(C)=O)c1

| conformer | shape | energy above the lowest (eV) |
| --- | --- | --- |
| 1 | C2-C3-N4-C5 -61°; C3-N4-C5-C6 163°; C8-C9-O10-C11 -64°; C9-O10-C11-C12 179° | 0.000 |
| 2 | C2-C3-N4-C5 62°; C3-N4-C5-C6 19°; C8-C9-O10-C11 -121°; C9-O10-C11-C12 179° | 0.001 |
| 3 | C2-C3-N4-C5 167°; C3-N4-C5-C6 -161°; C8-C9-O10-C11 124°; C9-O10-C11-C12 -180° | 0.001 |
| 4 | C2-C3-N4-C5 170°; C3-N4-C5-C6 19°; C8-C9-O10-C11 -117°; C9-O10-C11-C12 180° | 0.012 |

## C#CCNc1cccc(SC)c1

| conformer | shape | energy above the lowest (eV) |
| --- | --- | --- |
| 1 | C2-C3-N4-C5 -168°; C3-N4-C5-C6 -21°; C8-C9-S10-C11 0° | 0.000 |
| 2 | C2-C3-N4-C5 -60°; C3-N4-C5-C6 164°; C8-C9-S10-C11 -125° | 0.011 |
| 3 | C2-C3-N4-C5 -62°; C3-N4-C5-C6 162°; C8-C9-S10-C11 -58° | 0.024 |
| 4 | C2-C3-N4-C5 -61°; C3-N4-C5-C6 -19°; C8-C9-S10-C11 -63° | 0.025 |
| 5 | C2-C3-N4-C5 170°; C3-N4-C5-C6 -164°; C8-C9-S10-C11 -89° | 0.041 |

## C#CCNc1ccccc1

| conformer | shape | energy above the lowest (eV) |
| --- | --- | --- |
| 1 | C2-C3-N4-C5 -61°; C3-N4-C5-C6 -21° | 0.000 |
| 2 | C2-C3-N4-C5 170°; C3-N4-C5-C6 -163° | 0.011 |
| 3 | C2-C3-N4-C5 83°; C3-N4-C5-C6 161° | 0.043 |

19
C#CCNc1ccccc1 conformer 1, 0.000 eV
C 1.629 -0.081 -2.976
C 1.962 0.023 -1.823
C 2.339 0.116 -0.404
N 1.466 -0.602 0.503
C 0.115 -0.253 0.591
C -0.364 0.995 0.190
C -1.707 1.318 0.367
C -2.592 0.409 0.931
C -2.117 -0.841 1.320
C -0.781 -1.169 1.154
H 1.331 -0.169 -3.991
H 2.377 1.164 -0.107
H 3.346 -0.277 -0.273
H 1.599 -1.600 0.454
H 0.295 1.716 -0.270
H -2.058 2.290 0.051
H -3.633 0.665 1.061
H -2.790 -1.566 1.755
H -0.418 -2.139 1.468

19
C#CCNc1ccccc1 conformer 2, 0.011 eV
C 0.533 -1.282 -4.258
C 0.059 -0.898 -3.220
C -0.494 -0.418 -1.956
N 0.446 -0.653 -0.877
C 0.196 -0.084 0.369
C 1.239 0.002 1.301
C 1.013 0.520 2.565
C -0.256 0.961 2.935
C -1.290 0.878 2.015
C -1.074 0.364 0.739
H 0.941 -1.622 -5.177
H -0.749 0.644 -2.057
H -1.422 -0.954 -1.751
H 1.407 -0.583 -1.170
H 2.226 -0.347 1.024
H 1.833 0.578 3.267
H -0.430 1.364 3.922
H -2.281 1.217 2.283
H -1.898 0.314 0.043

19
C#CCNc1ccccc1 conformer 3, 0.043 eV
C -3.161 -1.896 -0.173
C -2.003 -1.955 -0.501
C -0.590 -2.038 -0.885
N -0.055 -0.774 -1.348
C 0.390 0.173 -0.427
C 1.250 1.191 -0.859
C 1.690 2.163 0.024
C 1.282 2.147 1.356
C 0.427 1.142 1.784
C -0.021 0.157 0.908
H -4.182 -1.831 0.110
H -0.018 -2.431 -0.037
H -0.496 -2.756 -1.698
H 0.544 -0.862 -2.150
H 1.567 1.213 -1.894
H 2.357 2.937 -0.329
H 1.624 2.907 2.043
H 0.096 1.117 2.813
H -0.702 -0.602 1.262

## C#Cc1cccc(NC)c1

| conformer | shape | energy above the lowest (eV) |
| --- | --- | --- |
| 1 | C6-C7-N8-C9 165° | 0.000 |
| 2 | C6-C7-N8-C9 -18° | 0.005 |

19
C#Cc1cccc(NC)c1 conformer 1, 0.000 eV
C -0.188 -1.344 -3.674
C 0.166 -1.018 -2.566
C 0.578 -0.633 -1.250
C 1.915 -0.746 -0.872
C 2.287 -0.363 0.413
C 1.349 0.120 1.309
C 0.000 0.236 0.939
N -0.926 0.682 1.870
C -2.234 1.122 1.438
C -0.375 -0.139 -0.351
H -0.497 -1.632 -4.647
H 2.642 -1.125 -1.574
H 3.320 -0.443 0.719
H 1.648 0.406 2.309
H -0.519 1.240 2.600
H -2.190 1.879 0.648
H -2.815 0.278 1.070
H -2.759 1.538 2.293
H -1.402 -0.059 -0.675

19
C#Cc1cccc(NC)c1 conformer 2, 0.005 eV
C 3.251 2.291 1.593
C 2.424 1.486 1.239
C 1.447 0.527 0.819
C 1.649 -0.837 1.063
C 0.692 -1.744 0.640
C -0.459 -1.323 -0.021
C -0.672 0.038 -0.259
N -1.830 0.505 -0.865
C -2.671 -0.402 -1.615
C 0.296 0.955 0.165
H 3.980 2.997 1.904
H 2.543 -1.164 1.573
H 0.838 -2.800 0.820
H -1.185 -2.054 -0.343
H -1.725 1.414 -1.280
H -3.151 -1.114 -0.946
H -2.121 -0.963 -2.377
H -3.454 0.174 -2.100
H 0.148 2.013 -0.010

## C#Cc1cccc(NCBr)c1

| conformer | shape | energy above the lowest (eV) |
| --- | --- | --- |
| 1 | C6-C7-N8-C9 -10°; C7-N8-C9-Br10 -69° | 0.000 |
| 2 | C6-C7-N8-C9 171°; C7-N8-C9-Br10 -69° | 0.002 |

19
C#Cc1cccc(NCBr)c1 conformer 1, 0.000 eV
C 0.757 3.996 -1.398
C 0.445 2.850 -1.183
C 0.077 1.489 -0.936
C -0.768 0.813 -1.823
C -1.110 -0.504 -1.563
C -0.629 -1.163 -0.436
C 0.224 -0.496 0.442
N 0.781 -1.122 1.564
C 0.374 -2.384 1.993
Br -1.494 -2.463 2.749
C 0.569 0.831 0.189
H 1.029 5.004 -1.591
H -1.148 1.326 -2.694
H -1.773 -1.028 -2.236
H -0.942 -2.178 -0.240
H 1.040 -0.488 2.301
H 0.989 -2.734 2.811
H 0.347 -3.104 1.185
H 1.232 1.356 0.864

19
C#Cc1cccc(NCBr)c1 conformer 2, 0.002 eV
C -0.973 1.142 -3.620
C -0.855 1.027 -2.424
C -0.716 0.889 -1.006
C -1.488 1.668 -0.145
C -1.349 1.506 1.228
C -0.449 0.587 1.742
C 0.331 -0.193 0.884
N 1.257 -1.079 1.447
C 1.949 -2.019 0.683
Br 0.814 -3.509 -0.059
C 0.189 -0.047 -0.493
H -1.079 1.239 -4.671
H -2.188 2.382 -0.553
H -1.946 2.102 1.903
H -0.341 0.471 2.813
H 1.014 -1.385 2.374
H 2.685 -2.538 1.281
H 2.398 -1.581 -0.199
H 0.745 -0.662 -1.183